Electron affinities of radicals (calculated, gas phase, 298.15 K, from a machine-learned potential, ±1.9 kJ/mol)

radical: anion, electron affinity (kJ/mol)
- C=Cc1cc([S])no1: C=Cc1cc([S-])no1, 270.3
- OB(O)C1=CN=N[N]1: OB(O)c1cnn[n-]1, 341.8
- [O]B(O)c1cnn[nH]1: [O-]B(O)c1cnn[nH]1, 382.4